# Acidities of O=C(CCc1ccccc1)NCCCO (calculated, gas phase, 298.15 K, machine-learned potential, ±0.6 kcal/mol)

ion formed: atom | deprotonation enthalpy (kcal/mol)
O=C(CCc1ccccc1)[N-]CCCO: N | 348.0
O=C([CH-]Cc1ccccc1)NCCCO: C | 362.7
O=C(CCc1ccccc1)NCCC[O-]: O | 364.1